Electron affinities of radicals (computed, gas phase, 298.15 K, from a machine-learned potential, ±0.5 kcal/mol):

| radical | anion | electron affinity (kcal/mol) |
| --- | --- | --- |
| FC(F)C1[N]C1C(F)F | FC(F)C1[N-]C1C(F)F | 47.7 |
| [NH]S(=O)(=O)CCCl | [NH-]S(=O)(=O)CCCl | 82.3 |
| CCOC(=O)[N]COC | CCOC(=O)[N-]COC | 65.6 |
| CCOC1=CN=N[N]1 | CCOc1cnn[n-]1 | 66.8 |
| [C]#CC(=O)C(=O)CN | [C-]#CC(=O)C(=O)CN | 94.7 |
| C#CC(=O)C(=O)[CH]N | C#CC(=O)C(=O)[CH-]N | 40.1 |
| C#CC(=O)C(=O)C[NH] | C#CC(=O)C(=O)C[NH-] | 48.4 |
| CC#CC[O] | CC#CC[O-] | 45.3 |
| C[N+]([O-])=C[NH] | C[N+]([O-])=C[NH-] | 27.0 |
| [NH]C(=O)CC(=O)CF | [NH-]C(=O)CC(=O)CF | 78.4 |
| NC(=O)[CH]C(=O)CF | NC(=O)[CH-]C(=O)CF | 70.6 |
| NC(=O)CC(=O)[CH]F | NC(=O)CC(=O)[CH-]F | 56.8 |